Bond strengths, calculated (gas phase, 298.15 K, some bonds left out, ±0.5 kcal/mol):

**CC(C)C(CCC(=O)O)N=O**

| bond | radicals formed | bond dissociation enthalpy (kcal/mol) |
| --- | --- | --- |
| C-N | CC(C)[CH]CCC(=O)O + [N]=O | 40.5 |
| C-C | isopropyl radical (C[CH]C) + O=N[CH]CCC(=O)O | 58.7 |
| C-C | CC(C)[CH]N=O + [CH2]CC(=O)O | 59.9 |
| C-H | CC(C)[C](CCC(=O)O)N=O + hydrogen atom ([H]) | 66.7 |
| C-C | [CH2]C(N=O)C(C)C + [CH2]C(=O)O | 83.8 |
| C-C | [CH2]CC(N=O)C(C)C + O=[C]O | 93.7 |
| C-H | CC(C)C(C[CH]C(=O)O)N=O + hydrogen atom ([H]) | 95.2 |
| C-H | CC(C)C([CH]CC(=O)O)N=O + hydrogen atom ([H]) | 98.5 |
| C-H | [CH2]C(C)C(CCC(=O)O)N=O + hydrogen atom ([H]) | 101.3 |
| C-O | CC(C)C(CC[C]=O)N=O + hydroxyl radical ([OH]) | 110.0 |
| O-H | CC(C)C(CCC([O])=O)N=O + hydrogen atom ([H]) | 110.3 |

**C=CC1CCCCC1C1CC1**

| bond | radicals formed | bond dissociation enthalpy (kcal/mol) |
| --- | --- | --- |
| C-H | C=C[C]1CCCCC1C1CC1 + hydrogen atom ([H]) | 84.1 |
| C-H | C=CC1CCCC[C]1C1CC1 + hydrogen atom ([H]) | 96.5 |
| C-C | C=CC1[CH]CCCC1 + [CH]1CC1 | 98.1 |
| C-H | C=CC1C[CH]CCC1C1CC1 + hydrogen atom ([H]) | 99.0 |
| C-H | C=CC1CCC[CH]C1C1CC1 + hydrogen atom ([H]) | 99.1 |
| C-H | C=CC1[CH]CCCC1C1CC1 + hydrogen atom ([H]) | 99.3 |
| C-C | vinyl radical ([CH]=C) + [CH]1CCCCC1C1CC1 | 99.6 |
| C-H | C=CC1CC[CH]CC1C1CC1 + hydrogen atom ([H]) | 99.6 |
| C-H | C=CC1CCCCC1[C]1CC1 + hydrogen atom ([H]) | 106.4 |
| C-H | C=[C]C1CCCCC1C1CC1 + hydrogen atom ([H]) | 107.6 |
| C-H | C=CC1CCCCC1C1[CH]C1 + hydrogen atom ([H]) | 108.6 |
| C-H | [CH]=CC1CCCCC1C1CC1 + hydrogen atom ([H]) | 111.0 |

**C[Si](C)(C)C1NCC2NCCC2O1**

| bond | radicals formed | bond dissociation enthalpy (kcal/mol) |
| --- | --- | --- |
| C-Si | C[Si](C)C + [CH]1NCC2NCCC2O1 | 85.4 |
| C-H | C[Si](C)(C)[C]1NCC2NCCC2O1 + hydrogen atom ([H]) | 90.2 |
| C-H | C[Si](C)(C)C1NC[C]2NCCC2O1 + hydrogen atom ([H]) | 91.2 |
| N-H | C[Si](C)(C)C1NCC2[N]CCC2O1 + hydrogen atom ([H]) | 91.6 |
| N-H | C[Si](C)(C)C1[N]CC2NCCC2O1 + hydrogen atom ([H]) | 92.4 |
| C-H | C[Si](C)(C)C1NCC2N[CH]CC2O1 + hydrogen atom ([H]) | 92.7 |
| C-Si | methyl radical ([CH3]) + C[Si](C)C1NCC2NCCC2O1 | 93.2 |
| C-H | C[Si](C)(C)C1N[CH]C2NCCC2O1 + hydrogen atom ([H]) | 95.6 |
| C-H | C[Si](C)(C)C1NCC2NCC[C]2O1 + hydrogen atom ([H]) | 98.1 |
| C-H | C[Si](C)(C)C1NCC2NC[CH]C2O1 + hydrogen atom ([H]) | 99.2 |
| C-H | [CH2][Si](C)(C)C1NCC2NCCC2O1 + hydrogen atom ([H]) | 101.3 |

**COCNC(=O)Cc1ccccc1**

| bond | radicals formed | bond dissociation enthalpy (kcal/mol) |
| --- | --- | --- |
| C-C | COCN[C]=O + benzyl radical ([CH2]c1ccccc1) | 76.3 |
| C-O | methoxy radical (C[O]) + [CH2]NC(=O)Cc1ccccc1 | 82.5 |
| C-O | methyl radical ([CH3]) + [O]CNC(=O)Cc1ccccc1 | 84.5 |
| C-H | COCNC(=O)[CH]c1ccccc1 + hydrogen atom ([H]) | 86.1 |
| C-H | CO[CH]NC(=O)Cc1ccccc1 + hydrogen atom ([H]) | 94.6 |
| C-N | [CH2]OC + [NH]C(=O)Cc1ccccc1 | 97.3 |
| C-H | [CH2]OCNC(=O)Cc1ccccc1 + hydrogen atom ([H]) | 97.9 |
| C-N | COC[NH] + O=[C]Cc1ccccc1 | 98.6 |
| C-C | [CH2]C(=O)NCOC + phenyl radical ([c]1ccccc1) | 100.1 |
| N-H | COC[N]C(=O)Cc1ccccc1 + hydrogen atom ([H]) | 109.0 |
| C-H | COCNC(=O)Cc1c[c]ccc1 + hydrogen atom ([H]) | 112.8 |
| C-H | COCNC(=O)Cc1[c]cccc1 + hydrogen atom ([H]) | 112.8 |
| C-H | COCNC(=O)Cc1cc[c]cc1 + hydrogen atom ([H]) | 113.1 |

**Clc1ccc(Cc2ccccc2)nc1**

| bond | radicals formed | bond dissociation enthalpy (kcal/mol) |
| --- | --- | --- |
| C-H | Clc1ccc([CH]c2ccccc2)nc1 + hydrogen atom ([H]) | 81.6 |
| C-C | Clc1cc[c]nc1 + benzyl radical ([CH2]c1ccccc1) | 88.2 |
| C-C | [CH2]c1ccc(Cl)cn1 + phenyl radical ([c]1ccccc1) | 91.6 |
| C-Cl | chlorine atom ([Cl]) + [c]1ccc(Cc2ccccc2)nc1 | 96.9 |
| C-H | Clc1[c]nc(Cc2ccccc2)cc1 + hydrogen atom ([H]) | 108.4 |
| C-H | Clc1ccc(Cc2[c]cccc2)nc1 + hydrogen atom ([H]) | 112.5 |
| C-H | Clc1ccc(Cc2c[c]ccc2)nc1 + hydrogen atom ([H]) | 112.5 |
| C-H | Clc1c[c]c(Cc2ccccc2)nc1 + hydrogen atom ([H]) | 112.9 |
| C-H | Clc1ccc(Cc2cc[c]cc2)nc1 + hydrogen atom ([H]) | 112.9 |
| C-H | Clc1[c]cc(Cc2ccccc2)nc1 + hydrogen atom ([H]) | 113.7 |

**COC(=O)CCC(C)OC**

| bond | radicals formed | bond dissociation enthalpy (kcal/mol) |
| --- | --- | --- |
| C-O | COC(=O)CCC(C)[O] + methyl radical ([CH3]) | 82.8 |
| C-C | [CH2]CC(=O)OC + C[CH]OC | 85.9 |
| C-C | CO[CH]CCC(=O)OC + methyl radical ([CH3]) | 86.2 |
| C-O | C[CH]CCC(=O)OC + methoxy radical (C[O]) | 86.8 |
| C-O | methyl radical ([CH3]) + COC(C)CCC([O])=O | 86.9 |
| C-C | [CH2]C(=O)OC + [CH2]C(C)OC | 87.7 |
| C-H | COC(=O)[CH]CC(C)OC + hydrogen atom ([H]) | 94.1 |
| C-C | CO[C]=O + [CH2]CC(C)OC | 94.3 |
| C-H | [CH2]OC(C)CCC(=O)OC + hydrogen atom ([H]) | 94.9 |
| C-H | CO[C](C)CCC(=O)OC + hydrogen atom ([H]) | 95.2 |
| C-H | [CH2]OC(=O)CCC(C)OC + hydrogen atom ([H]) | 99.3 |
| C-O | methoxy radical (C[O]) + COC(C)CC[C]=O | 99.8 |
| C-H | COC(=O)C[CH]C(C)OC + hydrogen atom ([H]) | 99.9 |
| C-H | [CH2]C(CCC(=O)OC)OC + hydrogen atom ([H]) | 102.2 |

**C=C[SiH3]**

| bond | radicals formed | bond dissociation enthalpy (kcal/mol) |
| --- | --- | --- |
| Si-H | C=C[SiH2] + hydrogen atom ([H]) | 90.3 |
| C-Si | vinyl radical ([CH]=C) + [SiH3] | 96.1 |
| C-H | C=[C][SiH3] + hydrogen atom ([H]) | 102.6 |
| C-H | [CH]=C[SiH3] + hydrogen atom ([H]) | 107.7 |

**CNc1nc[nH]c1C#N**

| bond | radicals formed | bond dissociation enthalpy (kcal/mol) |
| --- | --- | --- |
| C-N | methyl radical ([CH3]) + N#Cc1[nH]cnc1[NH] | 72.2 |
| N-H | CNC1=C(C#N)[N]C=N1 + hydrogen atom ([H]) | 81.8 |
| N-H | C[N]c1nc[nH]c1C#N + hydrogen atom ([H]) | 88.0 |
| C-H | [CH2]Nc1nc[nH]c1C#N + hydrogen atom ([H]) | 92.1 |
| C-N | C[NH] + N#Cc1[c]nc[nH]1 | 109.4 |
| C-H | CNc1n[c][nH]c1C#N + hydrogen atom ([H]) | 117.3 |
| C-C | CNc1[c][nH]cn1 + [C]#N | 133.8 |